Calculated positions (Å) and forces (eV/Å, ±0.009), distorted molecules. Atoms in the order of the SMILES, hydrogens last

CO/C(CS)=N/CSC

Energy above the relaxed shape: 4.985 eV

C1: at (-0.694, 0.208, -2.490); force (-4.818, 7.028, -3.682)
O2: at (0.029, 1.217, -1.771); force (-2.847, 0.425, -4.759)
C3: at (0.615, 0.688, -0.829); force (2.281, -2.943, 9.204)
C4: at (1.304, 1.854, 0.090); force (1.791, -3.675, -1.702)
S5: at (0.120, 2.878, 1.043); force (0.965, -0.589, -0.673)
N6: at (0.387, -0.588, -0.446); force (1.118, 1.613, -0.325)
C7: at (1.018, -1.305, 0.849); force (-0.165, 12.938, 0.411)
S8: at (0.029, -0.791, 2.284); force (0.071, -0.612, -0.721)
C9: at (-1.537, -1.434, 1.645); force (2.425, -7.303, 7.292)
H10: at (-1.073, 0.910, -3.657); force (0.988, -1.951, 3.454)
H11: at (-1.645, -0.085, -2.080); force (0.201, -0.101, 0.591)
H12: at (-0.139, -0.483, -2.882); force (3.237, -4.102, -1.503)
H13: at (2.001, 2.275, -0.684); force (-1.101, 1.001, 0.942)
H14: at (2.078, 1.213, 0.650); force (-1.355, 1.383, 0.229)
H15: at (-0.214, 1.849, 1.842); force (0.020, 0.075, -0.063)
H16: at (1.989, -0.749, 0.969); force (-0.559, -1.383, 0.186)
H17: at (1.031, -2.176, 0.546); force (0.244, -8.784, -1.998)
H18: at (-1.254, -2.660, 1.483); force (-1.047, 3.411, -0.269)
H19: at (-2.218, -1.575, 2.584); force (0.869, 0.824, -1.894)
H20: at (-1.909, -0.978, 0.885); force (-2.321, 2.745, -4.719)

N/C=N/Cc1ccc(Cl)cc1

Energy above the relaxed shape: 5.289 eV

N1: at (-1.877, 0.656, 3.476); force (-1.200, -2.971, -0.055)
C2: at (-1.171, -0.135, 2.577); force (1.611, 1.952, -0.937)
N3: at (-0.138, 0.259, 1.854); force (-5.440, 3.219, 5.465)
C4: at (0.403, -0.672, 1.133); force (0.682, -7.532, -4.483)
C5: at (0.646, -0.316, -0.260); force (-2.087, 6.479, -5.080)
C6: at (0.797, -1.074, -1.490); force (-0.637, -7.747, 12.859)
C7: at (0.884, -0.861, -2.714); force (-1.575, 9.546, 1.076)
C8: at (0.703, 0.524, -2.896); force (0.754, -0.530, -5.460)
Cl9: at (0.873, 1.006, -4.626); force (-0.058, -0.028, 0.288)
C10: at (0.467, 1.524, -2.074); force (0.233, -0.562, 6.110)
C11: at (0.422, 1.159, -0.589); force (1.256, -4.230, -3.889)
H12: at (-2.878, 0.405, 3.717); force (2.155, 0.362, -0.728)
H13: at (-1.718, 1.585, 3.289); force (0.173, 2.546, -0.101)
H14: at (-1.455, -1.137, 2.447); force (-0.763, -1.417, 0.258)
H15: at (1.345, -0.895, 1.397); force (3.742, -0.715, 1.963)
H16: at (0.016, -1.899, 1.103); force (-0.020, 2.944, 0.345)
H17: at (0.798, -2.355, -1.048); force (0.227, 3.405, -1.662)
H18: at (1.065, -1.538, -3.304); force (1.595, -6.277, -6.697)
H19: at (0.535, 2.551, -2.319); force (-0.328, 0.618, -0.543)
H20: at (0.366, 1.931, 0.103); force (-0.318, 0.939, 1.272)

C/C(=C\[C@@H]1CO1)[S@](C)=O

Energy above the relaxed shape: 1.985 eV

C1: at (1.236, -0.943, 0.973); force (0.353, 0.931, -0.149)
C2: at (0.293, 0.170, 0.475); force (2.783, -2.236, 3.320)
C3: at (-0.158, 0.337, -0.705); force (-0.675, -0.370, -3.917)
C4: at (0.132, -0.546, -1.847); force (-1.397, 0.224, -4.179)
C5: at (0.149, -0.029, -3.366); force (-5.192, 1.676, 7.689)
O6: at (-1.081, -0.819, -2.807); force (3.551, 1.380, 0.838)
S7: at (-0.011, 1.385, 1.655); force (-0.709, 5.166, -2.501)
C8: at (-1.064, 0.536, 2.616); force (2.150, -2.459, 5.875)
O9: at (-0.920, 2.444, 0.932); force (1.842, -1.808, 1.493)
H10: at (1.978, -0.572, 1.735); force (-1.000, -0.246, -0.516)
H11: at (0.639, -1.756, 1.377); force (0.238, -0.151, 0.075)
H12: at (1.857, -1.280, 0.141); force (-0.227, -0.235, 0.125)
H13: at (-0.763, 1.183, -0.872); force (-0.738, 0.946, -0.347)
H14: at (0.729, -1.437, -1.694); force (-0.235, -0.015, 0.063)
H15: at (-0.147, 1.019, -3.486); force (0.403, -0.470, -0.133)
H16: at (0.578, -0.525, -4.078); force (2.757, -2.747, -3.789)
H17: at (-1.804, 0.089, 2.120); force (-2.987, -1.535, -2.181)
H18: at (-0.429, -0.335, 3.141); force (-1.207, 1.640, -1.135)
H19: at (-1.457, 1.078, 3.490); force (0.289, 0.309, -0.633)

N#Cc1ccc(/C=C/[C@@H](C=O)C(F)(F)F)cc1

Energy above the relaxed shape: 0.525 eV

N1: at (-3.628, 4.636, -2.284); force (-3.274, 4.269, -2.723)
C2: at (-3.021, 3.853, -1.780); force (3.649, -4.735, 3.069)
C3: at (-2.240, 2.809, -1.131); force (-0.467, 0.647, -0.214)
C4: at (-1.914, 1.663, -1.829); force (0.139, -0.164, -0.116)
C5: at (-1.182, 0.667, -1.209); force (0.015, -1.425, -1.365)
C6: at (-0.793, 0.797, 0.094); force (1.254, -0.352, 1.593)
C7: at (0.065, -0.224, 0.786); force (-2.256, 2.463, 0.407)
C8: at (0.729, -1.144, 0.174); force (1.859, -2.287, -0.069)
C9: at (1.531, -2.167, 0.920); force (1.215, -1.247, 0.834)
C10: at (1.284, -3.636, 0.444); force (-1.687, 0.321, -1.626)
O11: at (0.411, -3.898, -0.391); force (1.614, 0.511, 1.576)
C12: at (3.082, -1.915, 0.881); force (-2.402, -0.233, -1.716)
F13: at (3.480, -1.957, -0.405); force (0.276, 0.123, -0.004)
F14: at (3.376, -0.754, 1.376); force (0.410, 1.503, 0.450)
F15: at (3.755, -2.812, 1.535); force (0.684, -1.264, 0.801)
C16: at (-1.128, 1.953, 0.809); force (0.226, -0.800, -0.407)
C17: at (-1.840, 2.940, 0.196); force (-0.655, 1.227, 0.242)
H18: at (-2.218, 1.555, -2.845); force (-0.177, -0.061, -0.491)
H19: at (-0.932, -0.276, -1.759); force (-0.321, 1.089, 0.477)
H20: at (0.077, -0.149, 1.860); force (0.033, -0.040, 0.291)
H21: at (0.770, -1.223, -0.879); force (-0.076, -0.057, -0.911)
H22: at (1.333, -2.167, 2.014); force (-0.211, 0.117, -0.546)
H23: at (1.900, -4.455, 0.857); force (-0.023, 0.398, 0.096)
H24: at (-0.807, 2.045, 1.822); force (0.096, 0.134, 0.518)
H25: at (-2.119, 3.833, 0.751); force (0.080, -0.139, -0.167)

CC(=O)/C=C(/O)CP(C)C

Energy above the relaxed shape: 7.676 eV

C1: at (1.807, -3.273, -0.332); force (3.066, 4.459, 5.098)
C2: at (0.875, -2.127, -0.125); force (4.761, 2.471, 5.306)
O3: at (0.135, -1.686, -0.861); force (-6.511, 0.663, -7.391)
C4: at (1.155, -0.965, 0.905); force (5.775, -4.586, 3.327)
C5: at (0.450, 0.043, 1.363); force (2.343, -2.646, 2.407)
O6: at (0.956, 0.719, 2.507); force (-3.187, 2.718, -2.891)
C7: at (-0.791, 0.243, 0.791); force (-6.511, 4.764, 2.921)
P8: at (-0.685, 1.937, 0.190); force (-2.745, 1.998, -1.963)
C9: at (-2.674, 2.044, -0.850); force (0.398, -5.914, 11.130)
C10: at (0.186, 1.691, -1.357); force (2.905, -3.798, -0.532)
H11: at (1.815, -3.801, 0.634); force (0.458, -0.248, -0.595)
H12: at (2.849, -2.609, -0.406); force (-2.366, -2.235, -0.021)
H13: at (1.579, -3.814, -1.123); force (-0.844, -2.450, -3.598)
H14: at (2.097, -1.177, 1.646); force (-1.821, 0.624, -1.930)
H15: at (0.453, 1.637, 2.322); force (1.780, -2.259, 1.243)
H16: at (-1.342, -0.367, 0.160); force (0.162, -1.710, -1.186)
H17: at (-1.806, 0.544, 1.651); force (3.071, -1.051, -1.686)
H18: at (-3.293, 2.252, 0.193); force (1.027, -1.227, -2.862)
H19: at (-2.584, 2.868, -1.214); force (0.955, 8.976, -5.430)
H20: at (-2.603, 1.102, -1.235); force (-0.506, -1.943, -1.415)
H21: at (1.346, 1.506, -1.085); force (-2.339, -0.552, -0.119)
H22: at (0.486, 2.579, -1.910); force (-1.414, 0.042, -0.768)
H23: at (-0.256, 0.552, -1.890); force (1.542, 3.903, 0.952)

FC/C=C\OCC(F)F

Energy above the relaxed shape: 5.916 eV

F1: at (3.284, 0.310, 0.966); force (-1.544, 0.210, -0.286)
C2: at (2.390, 0.836, -0.042); force (0.996, -3.533, -0.762)
C3: at (1.130, 1.393, 0.393); force (13.431, 6.592, 5.939)
C4: at (0.027, 1.040, 0.231); force (-12.714, -3.656, -1.745)
O5: at (-0.055, 0.029, -0.582); force (-4.587, -5.726, -4.159)
C6: at (-1.552, -0.707, -0.834); force (3.090, 13.390, -6.855)
C7: at (-1.760, -1.473, 0.106); force (2.223, -13.717, 17.071)
F8: at (-1.808, -0.973, 1.479); force (0.311, 1.218, -1.827)
F9: at (-2.892, -2.140, 0.118); force (-1.909, -0.604, -1.616)
H10: at (2.380, 0.092, -0.878); force (-0.603, 0.100, 1.135)
H11: at (2.980, 1.539, -0.440); force (1.926, 3.144, -1.342)
H12: at (1.290, 2.164, 1.171); force (-0.121, -0.068, -0.702)
H13: at (-0.916, 1.387, 0.577); force (-0.265, 0.729, 0.693)
H14: at (-1.550, -1.273, -1.699); force (0.230, -0.135, -2.291)
H15: at (-2.401, 0.072, -0.648); force (1.492, -0.476, -1.503)
H16: at (-0.882, -2.376, 0.415); force (-1.957, 2.533, -1.749)

C=C[SiH2]C[Si](C)(C)C

Energy above the relaxed shape: 0.316 eV

C1: at (-3.999, 0.081, -1.659); force (-0.477, 0.113, 1.252)
C2: at (-3.320, 0.411, -0.522); force (-0.475, -0.439, -2.597)
Si3: at (-1.535, 0.792, -0.525); force (1.265, -0.279, -0.571)
C4: at (-0.524, -0.397, 0.529); force (-0.615, 0.341, 1.100)
Si5: at (1.343, -0.257, 0.511); force (-0.088, 0.502, -0.656)
C6: at (1.837, 1.514, 0.877); force (-2.738, 0.811, -1.131)
C7: at (1.948, -0.721, -1.199); force (1.179, 0.547, -0.047)
C8: at (2.089, -1.376, 1.786); force (-0.249, -0.725, 0.517)
H9: at (-3.528, 0.034, -2.618); force (0.357, -0.041, -0.336)
H10: at (-5.087, -0.149, -1.666); force (0.893, 0.237, 0.172)
H11: at (-3.888, 0.471, 0.347); force (-0.881, 0.027, 1.558)
H12: at (-1.292, 2.179, -0.071); force (-0.037, 0.002, 0.042)
H13: at (-1.038, 0.668, -1.954); force (-0.294, 0.131, 0.518)
H14: at (-0.868, -0.256, 1.597); force (0.296, -0.115, -0.871)
H15: at (-0.815, -1.418, 0.271); force (-0.003, -0.067, -0.086)
H16: at (2.873, 1.610, 0.941); force (1.741, 0.298, 0.265)
H17: at (1.452, 2.254, 0.076); force (0.625, -1.224, 1.105)
H18: at (1.341, 1.825, 1.807); force (0.364, 0.009, -0.084)
H19: at (1.561, -0.036, -1.971); force (-0.032, -0.401, 0.254)
H20: at (1.711, -1.751, -1.436); force (-0.192, -0.167, -0.223)
H21: at (3.068, -0.636, -1.254); force (-0.906, -0.071, 0.124)
H22: at (1.706, -1.104, 2.795); force (0.452, -0.136, -0.551)
H23: at (1.763, -2.425, 1.604); force (0.256, 0.597, 0.095)
H24: at (3.192, -1.357, 1.765); force (-0.440, 0.051, 0.151)

CC(=O)N[C@@H]1N[C@@H]1c1ccc(C#N)cc1

Energy above the relaxed shape: 8.773 eV

C1: at (3.037, 0.907, 0.168); force (-2.839, -5.404, -2.347)
C2: at (1.852, 0.814, 1.151); force (0.767, 3.376, -1.129)
O3: at (1.331, 1.946, 1.441); force (0.445, -4.101, 0.219)
N4: at (1.519, -0.460, 1.571); force (-9.906, 18.458, 8.314)
C5: at (0.227, -0.384, 2.402); force (0.460, -5.447, -12.584)
N6: at (-0.527, -1.640, 2.215); force (0.052, 1.449, -0.670)
C7: at (-1.053, -0.303, 1.666); force (2.872, -3.613, -3.561)
C8: at (-1.197, -0.268, 0.014); force (1.120, 0.782, 10.015)
C9: at (-1.307, 0.946, -0.372); force (-0.155, 6.460, 2.392)
C10: at (-1.365, 1.312, -1.636); force (-0.340, -2.158, -7.394)
C11: at (-1.369, 0.180, -2.511); force (1.232, -1.062, 1.323)
C12: at (-1.275, 0.295, -3.958); force (0.670, -0.545, 11.464)
N13: at (-1.485, 0.332, -5.023); force (-1.454, 0.447, -10.696)
C14: at (-1.260, -1.215, -1.882); force (-1.757, 5.102, -23.096)
C15: at (-1.188, -1.306, -0.749); force (1.237, -10.189, 19.261)
H16: at (2.619, 0.948, -0.966); force (0.997, 0.783, 2.742)
H17: at (3.781, 1.565, 0.481); force (1.031, 1.069, 0.082)
H18: at (3.353, -0.225, 0.148); force (0.590, 2.120, -0.020)
H19: at (1.854, -1.130, 1.264); force (6.928, -14.695, -6.493)
H20: at (0.334, -0.138, 3.259); force (1.435, 3.749, 10.305)
H21: at (-0.907, -1.854, 3.117); force (-0.694, -0.180, 0.314)
H22: at (-1.884, 0.040, 2.094); force (-2.893, 1.623, 1.894)
H23: at (-1.271, 1.766, 0.335); force (-0.006, -0.207, 0.408)
H24: at (-1.399, 2.215, -2.242); force (0.008, 0.507, 1.323)
H25: at (-1.304, -1.920, -2.670); force (0.091, -1.201, -0.167)
H26: at (-1.158, -2.398, -0.120); force (0.107, 2.877, -1.903)